Deprotonation enthalpy by substituent (calculated, gas phase, 298.15 K, from a machine-learned potential, ±2 kJ/mol)

substituent: molecule; product; deprotonation enthalpy (kJ/mol)
- hydroxymethyl: COC(=O)CNC(=O)NCCO; COC(=O)CNC(=O)[N-]CCO; 1452.2
- acetyl: COC(=O)CNC(=O)NCC(C)=O; COC(=O)CNC(=O)[N-]CC(C)=O; 1464.5
- hydroxy: COC(=O)CNC(=O)NCO; COC(=O)CNC(=O)[N-]CO; 1475.7
- ethynyl: C#CCNC(=O)NCC(=O)OC; C#CC[N-]C(=O)NCC(=O)OC; 1479.1
- cyclopropyl: COC(=O)CNC(=O)NCC1CC1; COC(=O)CNC(=O)[N-]CC1CC1; 1496.8